## Enthalpies of isomers, computed (isolated molecules, 298.15 K, machine-learned potential, ±1 kJ/mol)

### C8H15NO3

| isomer | relative enthalpy (kJ/mol) |
| --- | --- |
| COC/C(=N\CCC(C)=O)OC | 0.0 |
| COC/C(=N/CCC(C)=O)OC | 14.9 |

### C12H11F3O

| isomer | relative enthalpy (kJ/mol) |
| --- | --- |
| CC(=O)/C=C(\C)c1ccc(C(F)(F)F)cc1 | 0.0 |
| CC(=O)/C=C(/C)c1ccc(C(F)(F)F)cc1 | 7.8 |

### C9H12O3S

| isomer | relative enthalpy (kJ/mol) |
| --- | --- |
| O[C@@H](S)[C@@H](O)COc1ccccc1 | 0.0 |
| O[C@H](COc1ccccc1)[C@@H](O)S | 1.9 |

### C10H16O2Si

| isomer | relative enthalpy (kJ/mol) |
| --- | --- |
| C[Si](C)(C)[C@H]1C=C[C@@H](C(=O)O)C=C1 | 0.0 |
| C[Si](C)(C)[C@H]1C=C[C@H](C(=O)O)C=C1 | 1.9 |